Effects of one substituent (calculated, isolated molecules, 298.15 K, ±2 kJ/mol)

Bond dissociation enthalpy

substituent: molecule, product, bond dissociation enthalpy (kJ/mol)
carboxy: CC(CC(=O)O)Cc1ccccc1, C[C](CC(=O)O)Cc1ccccc1 + [H], 406
acetyl: CC(=O)CC(C)Cc1ccccc1, C[C](CC(C)=O)Cc1ccccc1 + [H], 402
H: CC(C)Cc1ccccc1, C[C](C)Cc1ccccc1 + [H], 405
fluoro: CC(CF)Cc1ccccc1, C[C](CF)Cc1ccccc1 + [H], 410
isopropyl: CC(C)CC(C)Cc1ccccc1, C[C](Cc1ccccc1)CC(C)C + [H], 404
nitro: CC(Cc1ccccc1)C[N+](=O)[O-], C[C](Cc1ccccc1)C[N+](=O)[O-] + [H], 403
hydroxy: CC(CO)Cc1ccccc1, C[C](CO)Cc1ccccc1 + [H], 406
methyl: CCC(C)Cc1ccccc1, CC[C](C)Cc1ccccc1 + [H], 407

Deprotonation enthalpy

substituent: molecule, product, deprotonation enthalpy (kJ/mol)
4-methoxyphenyl: COc1ccc(NC(=S)NS(C)=O)cc1, COc1ccc(NC(=S)[N-]S(C)=O)cc1, 1356
ethynyl: C#CNC(=S)NS(C)=O, C#CNC(=S)[N-]S(C)=O, 1356
hydroxymethyl: CS(=O)NC(=S)NCO, CS(=O)[N-]C(=S)NCO, 1365
H: CS(=O)NC(N)=S, CS(=O)[N-]C(N)=S, 1373
bromo: CS(=O)NC(=S)NBr, CS(=O)[N-]C(=S)NBr, 1343
isopropenyl: C=C(C)NC(=S)NS(C)=O, C=C(C)NC(=S)[N-]S(C)=O, 1360
2-thienyl: CS(=O)NC(=S)Nc1cccs1, CS(=O)[N-]C(=S)Nc1cccs1, 1344

Proton affinity

substituent: molecule, product, proton affinity (kJ/mol)
carbamoyl: NC(=O)c1cc(Cl)on1, NC(=O)c1cc(Cl)o[nH+]1, 825
4-chlorophenyl: Clc1ccc(-c2cc(Cl)on2)cc1, Clc1ccc(-c2cc(Cl)o[nH+]2)cc1, 862
methoxycarbonyl: COC(=O)c1cc(Cl)on1, COC(=O)c1cc(Cl)o[nH+]1, 839
nitro: O=[N+]([O-])c1cc(Cl)on1, O=[N+]([O-])c1cc(Cl)o[nH+]1, 774
dimethylamino: CN(C)c1cc(Cl)on1, CN(C)c1cc(Cl)o[nH+]1, 908
trifluoromethyl: FC(F)(F)c1cc(Cl)on1, FC(F)(F)c1cc(Cl)o[nH+]1, 795
ethyl: CCc1cc(Cl)on1, CCc1cc(Cl)o[nH+]1, 863
4-methylphenyl: Cc1ccc(-c2cc(Cl)on2)cc1, Cc1ccc(-c2cc(Cl)o[nH+]2)cc1, 882